Distorted molecules: calculated positions (bohr) and forces (hartree/bohr, ±0.00018); atoms in the order of the SMILES, hydrogens last

# N#Cc1ccc(C2=C[C@@H](Cl)C2)cc1

Energy above the relaxed shape: 0.0136 hartree

| atom | x (bohr) | y (bohr) | z (bohr) | Fx (hartree/bohr) | Fy (hartree/bohr) | Fz (hartree/bohr) |
| --- | --- | --- | --- | --- | --- | --- |
| N1 | -9.393 | -0.271 | 4.353 | 0.0541 | -0.0007 | -0.0265 |
| C2 | -7.369 | -0.281 | 3.376 | -0.0739 | 0.0030 | 0.0361 |
| C3 | -4.969 | -0.269 | 2.244 | 0.0160 | 0.0256 | -0.0030 |
| C4 | -3.705 | 2.067 | 1.821 | -0.0232 | 0.0102 | 0.0159 |
| C5 | -1.326 | 2.052 | 0.746 | -0.0050 | 0.0270 | 0.0075 |
| C6 | -0.173 | -0.223 | 0.146 | 0.0058 | 0.0044 | -0.0172 |
| C7 | 2.285 | -0.125 | -1.066 | -0.0019 | 0.0022 | 0.0043 |
| C8 | 3.864 | -1.883 | -1.935 | 0.0248 | -0.0226 | -0.0023 |
| C9 | 5.989 | -0.043 | -2.455 | -0.0408 | 0.0067 | -0.0305 |
| Cl10 | 6.854 | 0.118 | -5.759 | 0.0016 | -0.0006 | 0.0059 |
| C11 | 4.054 | 2.040 | -1.658 | 0.0048 | 0.0176 | 0.0048 |
| C12 | -1.441 | -2.486 | 0.483 | -0.0144 | -0.0128 | 0.0090 |
| C13 | -3.860 | -2.528 | 1.608 | 0.0473 | 0.0276 | -0.0230 |
| H14 | -4.680 | 3.859 | 2.485 | 0.0159 | -0.0254 | -0.0136 |
| H15 | -0.370 | 3.886 | 0.396 | -0.0055 | -0.0175 | 0.0027 |
| H16 | 3.837 | -3.941 | -2.138 | -0.0021 | 0.0091 | 0.0019 |
| H17 | 7.681 | -0.076 | -1.424 | 0.0207 | -0.0058 | 0.0150 |
| H18 | 4.704 | 3.181 | -0.039 | -0.0043 | -0.0033 | -0.0047 |
| H19 | 3.459 | 3.332 | -3.195 | 0.0041 | -0.0100 | 0.0074 |
| H20 | -0.555 | -4.240 | -0.137 | -0.0029 | 0.0044 | 0.0041 |
| H21 | -4.791 | -4.195 | 1.921 | -0.0212 | -0.0392 | 0.0063 |

# C=C[C@@H](S/C=C/C)C(F)(F)F

Energy above the relaxed shape: 0.0104 hartree

| atom | x (bohr) | y (bohr) | z (bohr) | Fx (hartree/bohr) | Fy (hartree/bohr) | Fz (hartree/bohr) |
| --- | --- | --- | --- | --- | --- | --- |
| C1 | -4.903 | -1.544 | 1.930 | 0.0003 | 0.0002 | 0.0000 |
| C2 | -2.554 | -0.653 | 1.802 | -0.0010 | -0.0019 | -0.0013 |
| C3 | -0.276 | -2.246 | 2.299 | -0.0066 | 0.0048 | -0.0024 |
| S4 | 1.652 | -2.746 | -0.512 | 0.0001 | 0.0001 | 0.0001 |
| C5 | 1.980 | 0.335 | -1.714 | 0.0003 | 0.0004 | 0.0001 |
| C6 | 1.350 | 0.882 | -4.094 | -0.0003 | -0.0006 | -0.0004 |
| C7 | 1.845 | 3.381 | -5.310 | -0.0003 | -0.0002 | 0.0000 |
| C8 | 1.270 | -1.234 | 4.497 | -0.0691 | 0.0476 | -0.0239 |
| F9 | -0.157 | -1.063 | 6.579 | -0.0115 | 0.0052 | 0.0063 |
| F10 | 2.188 | 1.081 | 4.035 | -0.0022 | 0.0134 | -0.0034 |
| F11 | 3.063 | -2.609 | 5.008 | 0.0903 | -0.0698 | 0.0242 |
| H12 | -6.506 | -0.349 | 1.527 | -0.0003 | 0.0000 | 0.0002 |
| H13 | -5.277 | -3.490 | 2.437 | -0.0001 | 0.0003 | -0.0002 |
| H14 | -2.211 | 1.293 | 1.279 | 0.0002 | 0.0004 | 0.0001 |
| H15 | -0.852 | -4.147 | 2.849 | -0.0002 | -0.0002 | 0.0002 |
| H16 | 2.884 | 1.724 | -0.512 | -0.0001 | -0.0002 | 0.0001 |
| H17 | 0.445 | -0.567 | -5.228 | 0.0001 | 0.0003 | 0.0002 |
| H18 | 3.086 | 3.169 | -6.939 | 0.0003 | -0.0001 | -0.0002 |
| H19 | 2.725 | 4.689 | -3.991 | 0.0001 | 0.0003 | 0.0002 |
| H20 | 0.089 | 4.215 | -5.993 | 0.0000 | 0.0001 | 0.0000 |

# CC=C=C[C@@H]1CO1

Energy above the relaxed shape: 0.0749 hartree

| atom | x (bohr) | y (bohr) | z (bohr) | Fx (hartree/bohr) | Fy (hartree/bohr) | Fz (hartree/bohr) |
| --- | --- | --- | --- | --- | --- | --- |
| C1 | 5.478 | -0.003 | -0.850 | -0.0006 | -0.0405 | 0.0724 |
| C2 | 3.475 | 1.052 | 0.888 | -0.0892 | -0.0482 | -0.0147 |
| C3 | 0.947 | 0.056 | 0.861 | 0.2057 | 0.0916 | 0.0065 |
| C4 | -1.261 | -0.685 | 0.985 | -0.0813 | -0.1008 | 0.0305 |
| C5 | -3.197 | -0.031 | -0.800 | -0.0469 | 0.0141 | 0.0424 |
| C6 | -6.177 | -0.220 | -0.043 | 0.0722 | 0.0452 | -0.0510 |
| O7 | -4.770 | -1.769 | -1.791 | -0.0268 | -0.0277 | -0.0148 |
| H8 | 4.928 | -1.724 | -1.813 | -0.0009 | 0.0077 | -0.0094 |
| H9 | 6.344 | 1.424 | -1.782 | 0.0163 | 0.0424 | -0.0502 |
| H10 | 7.117 | -0.511 | 0.407 | -0.0143 | -0.0060 | -0.0054 |
| H11 | 4.084 | 2.523 | 2.177 | -0.0099 | 0.0000 | 0.0003 |
| H12 | -1.535 | -2.497 | 2.144 | -0.0042 | 0.0274 | -0.0109 |
| H13 | -2.520 | 1.443 | -1.870 | -0.0004 | 0.0344 | -0.0365 |
| H14 | -6.154 | -0.930 | 1.790 | -0.0195 | -0.0095 | 0.0266 |
| H15 | -7.128 | 1.492 | -0.868 | -0.0004 | -0.0301 | 0.0144 |